Electron affinities of radicals (calculated, gas phase, 298.15 K, ±0.02 eV)

radical,anion,electron affinity (eV)
CCc1cc(C(=O)[N]c2ccsc2)cc([Si](C)(C)C)c1,CCc1cc(C(=O)[N-]c2ccsc2)cc([Si](C)(C)C)c1,2.888
CC([N]O)c1cc[nH]n1,CC([N-]O)c1cc[nH]n1,0.457
CC(N[O])c1cc[nH]n1,CC(N[O-])c1cc[nH]n1,0.538
CC(NO)C1=N[N]C=C1,CC(NO)c1cc[n-]n1,3.339
[CH2]C(=O)Oc1ccc(O)[nH]1,[CH2-]C(=O)Oc1ccc(O)[nH]1,2.309
CC(=O)Oc1ccc([O])[nH]1,CC(=O)Oc1ccc([O-])[nH]1,1.601
CC(=O)OC1=CC=C(O)[N]1,CC(=O)Oc1ccc(O)[n-]1,1.909
CS(=O)(=O)[CH]S(=O)(=O)NCc1ccccc1,CS(=O)(=O)[CH-]S(=O)(=O)NCc1ccccc1,3.483
CS(=O)(=O)CS(=O)(=O)[N]Cc1ccccc1,CS(=O)(=O)CS(=O)(=O)[N-]Cc1ccccc1,3.762
CC(C)(C)[C](N)C(=O)OCC=O,CC(C)(C)[C-](N)C(=O)OCC=O,1.400
CC(C)(C)C([NH])C(=O)OCC=O,CC(C)(C)C([NH-])C(=O)OCC=O,1.614
CC(C)(C)C(N)C(=O)O[CH]C=O,CC(C)(C)C(N)C(=O)O[CH-]C=O,2.116
[CH2]C(=O)C(O)Cc1ccc(Cl)cc1,[CH2-]C(=O)C(O)Cc1ccc(Cl)cc1,2.524
CC(=O)[C](O)Cc1ccc(Cl)cc1,CC(=O)[C-](O)Cc1ccc(Cl)cc1,1.625
CC(=O)C([O])Cc1ccc(Cl)cc1,CC(=O)C([O-])Cc1ccc(Cl)cc1,2.745
[NH]n1ccc(=O)cc1,[NH-]n1ccc(=O)cc1,1.798